Enthalpies of homolysis (computed, gas phase, 298.15 K, from a machine-learned potential, ±2 kJ/mol):

C=CCP(C)NCN1CC(N)SC1(Cl)C#N

| bond | radicals formed | enthalpy of homolysis (kJ/mol) |
| --- | --- | --- |
| C-C | [CH]=C + [CH2]P(C)NCN1CC(N)SC1(Cl)C#N | 412.0 |
| C-P | [CH2]C=C + C[P]NCN1CC(N)SC1(Cl)C#N | 236.5 |
| C-P | C=CC[P]NCN1CC(N)SC1(Cl)C#N + [CH3] | 293.6 |
| N-P | C=CC[P]C + N#CC1(Cl)SC(N)CN1C[NH] | 334.0 |
| C-N | C=CCP(C)[NH] + [CH2]N1CC(N)SC1(Cl)C#N | 297.8 |
| C-N | [CH2]NP(C)CC=C + N#CC1(Cl)[N]CC(N)S1 | 334.6 |
| C-N | C=CCP(C)NCN1C[CH]SC1(Cl)C#N + [NH2] | 343.9 |
| C-Cl | C=CCP(C)NCN1CC(N)S[C]1C#N + [Cl] | 258.5 |
| C-C | C=CCP(C)NCN1CC(N)S[C]1Cl + [C]#N | 427.9 |
| C-H | [CH]=CCP(C)NCN1CC(N)SC1(Cl)C#N + [H] | 466.1 |
| C-H | C=[C]CP(C)NCN1CC(N)SC1(Cl)C#N + [H] | 452.0 |
| C-H | C=C[CH]P(C)NCN1CC(N)SC1(Cl)C#N + [H] | 357.2 |
| C-H | [CH2]P(CC=C)NCN1CC(N)SC1(Cl)C#N + [H] | 410.0 |
| N-H | C=CCP(C)[N]CN1CC(N)SC1(Cl)C#N + [H] | 385.2 |
| C-H | C=CCP(C)N[CH]N1CC(N)SC1(Cl)C#N + [H] | 390.2 |
| C-H | C=CCP(C)NCN1[CH]C(N)SC1(Cl)C#N + [H] | 383.8 |
| C-H | C=CCP(C)NCN1C[C](N)SC1(Cl)C#N + [H] | 389.6 |
| N-H | C=CCP(C)NCN1CC([NH])SC1(Cl)C#N + [H] | 433.9 |

C#CC1CCCCC1N

| bond | radicals formed | enthalpy of homolysis (kJ/mol) |
| --- | --- | --- |
| C-C | [C]#C + NC1[CH]CCCC1 | 527.3 |
| C-N | C#CC1[CH]CCCC1 + [NH2] | 370.0 |
| C-H | [C]#CC1CCCCC1N + [H] | 555.8 |
| C-H | C#C[C]1CCCCC1N + [H] | 369.0 |
| C-H | C#CC1[CH]CCCC1N + [H] | 417.9 |
| C-H | C#CC1C[CH]CCC1N + [H] | 415.0 |
| C-H | C#CC1CC[CH]CC1N + [H] | 414.9 |
| C-H | C#CC1CCC[CH]C1N + [H] | 416.6 |
| C-H | C#CC1CCCC[C]1N + [H] | 383.7 |
| N-H | C#CC1CCCCC1[NH] + [H] | 422.4 |

CS(=O)C(CC(C)(C)C)C(=O)O

| bond | radicals formed | enthalpy of homolysis (kJ/mol) |
| --- | --- | --- |
| C-S | [CH3] + CC(C)(C)CC([S]=O)C(=O)O | 243.2 |
| C-S | C[S]=O + CC(C)(C)C[CH]C(=O)O | 198.1 |
| C-C | CS(=O)[CH]C(=O)O + [CH2]C(C)(C)C | 365.2 |
| C-C | [CH2]C(C(=O)O)S(C)=O + C[C](C)C | 357.1 |
| C-C | C[C](C)CC(C(=O)O)S(C)=O + [CH3] | 360.7 |
| C-C | CS(=O)[CH]CC(C)(C)C + O=[C]O | 376.4 |
| C-O | CS(=O)C([C]=O)CC(C)(C)C + [OH] | 471.4 |
| C-H | [CH2]S(=O)C(CC(C)(C)C)C(=O)O + [H] | 431.0 |
| C-H | CS(=O)[C](CC(C)(C)C)C(=O)O + [H] | 385.9 |
| C-H | CS(=O)C([CH]C(C)(C)C)C(=O)O + [H] | 409.4 |
| C-H | [CH2]C(C)(C)CC(C(=O)O)S(C)=O + [H] | 426.6 |
| O-H | CS(=O)C(CC(C)(C)C)C([O])=O + [H] | 471.3 |

CC(=O)SCc1ccc(N)cc1

| bond | radicals formed | enthalpy of homolysis (kJ/mol) |
| --- | --- | --- |
| C-C | [CH3] + Nc1ccc(CS[C]=O)cc1 | 349.7 |
| C-S | C[C]=O + Nc1ccc(C[S])cc1 | 317.8 |
| C-S | CC(=O)[S] + [CH2]c1ccc(N)cc1 | 272.2 |
| C-C | [CH2]SC(C)=O + Nc1cc[c]cc1 | 411.3 |
| C-N | CC(=O)SCc1cc[c]cc1 + [NH2] | 436.3 |
| C-H | [CH2]C(=O)SCc1ccc(N)cc1 + [H] | 406.1 |
| C-H | CC(=O)S[CH]c1ccc(N)cc1 + [H] | 353.8 |
| C-H | CC(=O)SCc1[c]cc(N)cc1 + [H] | 470.5 |
| C-H | CC(=O)SCc1c[c]c(N)cc1 + [H] | 473.4 |
| N-H | CC(=O)SCc1ccc([NH])cc1 + [H] | 378.5 |

CC(C)(C)C1CCC(c2ccc(C#N)cc2)C1=O

| bond | radicals formed | enthalpy of homolysis (kJ/mol) |
| --- | --- | --- |
| C-C | [CH3] + C[C](C)C1CCC(c2ccc(C#N)cc2)C1=O | 360.7 |
| C-C | C[C](C)C + N#Cc1ccc(C2CC[CH]C2=O)cc1 | 324.6 |
| C-C | CC(C)(C)C1CC[CH]C1=O + N#Cc1cc[c]cc1 | 395.3 |
| C-C | CC(C)(C)C1CCC(c2cc[c]cc2)C1=O + [C]#N | 562.1 |
| C-H | [CH2]C(C)(C)C1CCC(c2ccc(C#N)cc2)C1=O + [H] | 428.3 |
| C-H | CC(C)(C)[C]1CCC(c2ccc(C#N)cc2)C1=O + [H] | 366.6 |
| C-H | CC(C)(C)C1[CH]CC(c2ccc(C#N)cc2)C1=O + [H] | 412.7 |
| C-H | CC(C)(C)C1C[CH]C(c2ccc(C#N)cc2)C1=O + [H] | 412.0 |
| C-H | CC(C)(C)C1CC[C](c2ccc(C#N)cc2)C1=O + [H] | 334.3 |
| C-H | CC(C)(C)C1CCC(c2[c]cc(C#N)cc2)C1=O + [H] | 469.3 |
| C-H | CC(C)(C)C1CCC(c2c[c]c(C#N)cc2)C1=O + [H] | 478.6 |

ON=CC1CCNC1

| bond | radicals formed | enthalpy of homolysis (kJ/mol) |
| --- | --- | --- |
| N-O | [OH] + [N]=CC1CCNC1 | 256.6 |
| C-C | [CH]=NO + [CH]1CCNC1 | 395.9 |
| O-H | [O]N=CC1CCNC1 + [H] | 352.7 |
| C-H | ON=[C]C1CCNC1 + [H] | 436.1 |
| C-H | ON=C[C]1CCNC1 + [H] | 344.4 |
| C-H | ON=CC1[CH]CNC1 + [H] | 408.6 |
| C-H | ON=CC1C[CH]NC1 + [H] | 380.2 |
| N-H | ON=CC1CC[N]C1 + [H] | 383.4 |
| C-H | ON=CC1[CH]NCC1 + [H] | 376.9 |

CC(C)(C)c1nc(N)cs1

| bond | radicals formed | enthalpy of homolysis (kJ/mol) |
| --- | --- | --- |
| C-C | [CH3] + C[C](C)c1nc(N)cs1 | 301.6 |
| C-C | C[C](C)C + Nc1cs[c]n1 | 427.7 |
| C-N | CC(C)(C)c1n[c]cs1 + [NH2] | 446.9 |
| C-H | [CH2]C(C)(C)c1nc(N)cs1 + [H] | 428.3 |
| N-H | CC(C)(C)c1nc([NH])cs1 + [H] | 369.5 |
| C-H | CC(C)(C)c1nc(N)[c]s1 + [H] | 498.4 |

COC(=O)c1csc(N(C)C)n1

| bond | radicals formed | enthalpy of homolysis (kJ/mol) |
| --- | --- | --- |
| C-O | [CH3] + CN(C)c1nc(C([O])=O)cs1 | 364.6 |
| C-O | C[O] + CN(C)c1nc([C]=O)cs1 | 418.5 |
| C-C | CO[C]=O + CN(C)c1n[c]cs1 | 450.2 |
| C-N | COC(=O)c1cs[c]n1 + C[N]C | 419.9 |
| C-N | C[N]c1nc(C(=O)OC)cs1 + [CH3] | 297.2 |
| C-H | [CH2]OC(=O)c1csc(N(C)C)n1 + [H] | 414.0 |
| C-H | COC(=O)c1[c]sc(N(C)C)n1 + [H] | 500.3 |
| C-H | [CH2]N(C)c1nc(C(=O)OC)cs1 + [H] | 382.0 |